## Computed bond lengths and angles of COCc1ccc(Oc2ccccc2)o1 (gas phase, atoms numbered as in the SMILES, hydrogens last)

bond: length (Å)
C1-O2: 1.411
O2-C3: 1.414
C3-C4: 1.485
C4:C5: 1.357
C5:C6: 1.434
C6:C7: 1.353
C7-O8: 1.342
O8-C9: 1.386
C9:C10: 1.387
C10:C11: 1.392
C11:C12: 1.389
C12:C13: 1.392
C13:C14: 1.388
C7:O15: 1.353
O15:C4: 1.371
C14:C9: 1.388

angle: value (degrees)
C1-O2-C3: 112.5
O2-C3-C4: 113.6
C3-C4-C5: 133.4
C3-C4-O15: 116.7
C5-C4-O15: 109.8
C4-C5-C6: 106.9
C5-C6-C7: 105.0
C6-C7-O8: 131.5
C6-C7-O15: 111.8
O8-C7-O15: 116.6
C7-O8-C9: 117.5
O8-C9-C10: 123.1
O8-C9-C14: 115.5
C10-C9-C14: 121.4